**Geometry and vibrations, computed (isolated molecules, Å, at the energy minimum)**

C=C(C)[C@@H](C[SiH3])N=O, C5H11NOSi

Harmonic vibrations (cm^-1): 54, 68, 94, 137, 145, 186, 248, 268, 320, 395, 474, 521, 531, 552, 647, 722, 749, 798, 891, 929, 944, 955, 964, 967, 983, 1036, 1062, 1074, 1164, 1213, 1298, 1322, 1353, 1417, 1456, 1458, 1491, 1506, 1587, 1702, 2253, 2257, 2261, 3036, 3038, 3063, 3090, 3102, 3134, 3146, 3236
Zero-point energy: 93.3 kcal/mol
Entropy at 298.15 K (vibrations below 60 cm^-1 counted as 60): 420.3 J/(mol K)
Rotational constants (GHz): 1.885, 1.272, 0.948

19
C=C(C)[C@@H](C[SiH3])N=O
H -2.255 -1.184 -1.476
N -0.126 1.961 1.168
H 2.175 0.344 -2.103
C 1.863 -0.252 0.536
O -0.789 2.956 1.012
H 2.826 -0.427 0.061
C -1.192 -0.185 0.857
H -0.997 1.364 -0.651
C 1.230 0.666 -1.688
C -0.397 0.904 0.136
H 0.540 1.173 -2.349
H -0.642 -0.528 1.737
H 1.459 -1.217 0.848
H 2.017 0.344 1.435
Si -1.604 -1.654 -0.237
H -0.385 -2.407 -0.590
H -2.128 0.246 1.222
C 0.928 0.443 -0.408
H -2.527 -2.547 0.490

C=C(C)C[C@@H](Cl)N=O, C5H8ClNO

Harmonic vibrations (cm^-1): 26, 55, 79, 151, 188, 250, 349, 362, 398, 430, 485, 555, 721, 816, 826, 878, 931, 990, 998, 1042, 1074, 1081, 1212, 1256, 1296, 1332, 1356, 1420, 1454, 1476, 1494, 1503, 1590, 1708, 3030, 3049, 3089, 3106, 3119, 3132, 3147, 3237
Zero-point energy: 78.2 kcal/mol
Entropy at 298.15 K (vibrations below 60 cm^-1 counted as 60): 402.6 J/(mol K)
Rotational constants (GHz): 2.554, 1.069, 0.919

16
C=C(C)C[C@@H](Cl)N=O
C 1.079 -0.869 -0.937
C -1.560 1.231 -0.012
C -0.043 0.334 1.738
H -0.540 -1.822 0.038
O 2.046 1.117 -1.360
Cl 1.458 -2.286 -1.928
H -0.195 -0.602 2.279
C -0.374 -0.882 -0.492
C -0.710 0.288 0.395
H -1.001 -0.883 -1.383
H -1.812 2.069 0.623
H 1.793 -0.822 -0.118
H -0.437 1.149 2.340
H 1.034 0.479 1.641
H -2.023 1.186 -0.988
N 1.284 0.315 -1.834